**Computed geometry and vibrations (isolated molecules, Å, at the energy minimum)**

CC(=O)N/C=C\CCc1ccccc1, C12H15NO

29
C12H15NO
C -1.4589 2.6959 0.7012
C -1.3875 2.1463 -0.7007
O -2.2007 2.4315 -1.5572
N -0.3424 1.2870 -0.9314
C -0.2257 0.5758 -2.1238
C 0.7851 -0.2454 -2.4296
C 1.9848 -0.5252 -1.5739
C 1.8024 -1.7297 -0.6295
C 0.7824 -1.4419 0.4353
C -0.5440 -1.8466 0.2975
C -1.5010 -1.4841 1.2404
C -1.1428 -0.7108 2.3388
C 0.1808 -0.3093 2.4948
C 1.1335 -0.6742 1.5495
H -0.5223 2.5869 1.2441
H -2.2365 2.1580 1.2418
H -1.7409 3.7435 0.6506
H 0.2259 1.0170 -0.1457
H -1.0452 0.7552 -2.8029
H 0.7201 -0.7558 -3.3809
H 2.8435 -0.7156 -2.2189
H 2.2375 0.3533 -0.9736
H 1.4985 -2.6007 -1.2115
H 2.7621 -1.9637 -0.1650
H -0.8308 -2.4365 -0.5627
H -2.5266 -1.8013 1.1139
H -1.8863 -0.4280 3.0707
H 0.4713 0.2811 3.3530
H 2.1636 -0.3629 1.6757

Harmonic vibrations (cm^-1): 39, 48, 49, 72, 81, 99, 151, 180, 239, 260, 343, 355, 412, 419, 497, 516, 556, 582, 600, 620, 628, 644, 714, 755, 769, 781, 859, 864, 918, 950, 981, 985, 990, 998, 1007, 1018, 1031, 1047, 1050, 1058, 1100, 1136, 1173, 1198, 1203, 1232, 1243, 1267, 1297, 1327, 1344, 1365, 1368, 1402, 1418, 1474, 1487, 1492, 1494, 1501, 1529, 1534, 1630, 1652, 1718, 1764, 3025, 3040, 3054, 3079, 3092, 3132, 3158, 3162, 3179, 3180, 3186, 3195, 3206, 3226, 3609
Zero-point energy: 646.2 kJ/mol
Entropy at 298.15 K (vibrations below 60 cm^-1 counted as 60): 492.2 J/(mol K)
Rotational constants (GHz): 0.829, 0.652, 0.446

NC[C@@H](O)/C=C/c1ccncc1, C9H12N2O

24
C9H12N2O
N -3.2824 1.6278 2.2005
C -1.9604 1.0393 1.9890
C -1.9892 0.2545 0.6802
O -2.4406 1.0886 -0.3599
C -0.6418 -0.3028 0.3598
C 0.0494 0.0046 -0.7410
C 1.3767 -0.5154 -1.0854
C 2.1537 -1.3016 -0.2303
C 3.3955 -1.7460 -0.6553
N 3.9236 -1.4701 -1.8535
C 3.1821 -0.7155 -2.6659
C 1.9263 -0.2222 -2.3330
H -3.9287 0.9396 2.5626
H -3.2427 2.3808 2.8713
H -1.2390 1.8489 1.8804
H -1.6259 0.3887 2.8030
H -2.6862 -0.5882 0.8096
H -3.1291 1.6324 0.0440
H -0.2431 -0.9955 1.0931
H -0.4027 0.6824 -1.4540
H 1.8089 -1.5647 0.7594
H 4.0045 -2.3560 -0.0003
H 3.6138 -0.4930 -3.6332
H 1.3772 0.3834 -3.0412

Harmonic vibrations (cm^-1): 13, 61, 90, 92, 166, 221, 246, 253, 296, 335, 384, 455, 514, 526, 556, 573, 677, 693, 747, 807, 834, 861, 875, 883, 922, 978, 988, 1001, 1003, 1006, 1013, 1087, 1091, 1107, 1178, 1181, 1223, 1244, 1264, 1278, 1307, 1328, 1337, 1365, 1377, 1406, 1442, 1455, 1502, 1532, 1601, 1645, 1660, 1713, 2942, 3012, 3095, 3154, 3170, 3172, 3183, 3192, 3200, 3518, 3608, 3734
Zero-point energy: 528.6 kJ/mol
Entropy at 298.15 K (vibrations below 60 cm^-1 counted as 60): 444.5 J/(mol K)
Rotational constants (GHz): 3.187, 0.350, 0.324